Computed conformers of CC(=O)c1ccc(N)cn1 (isolated molecules, atoms numbered as in the SMILES, hydrogens last, ±0.4 kJ/mol)

{"conformer": "1", "shape": "C1-C2-C4-C5 180°; C6-C7-N8-H16 25°", "energy_above_the_lowest_kj_per_mol": 0.00}
{"conformer": "2", "shape": "C1-C2-C4-C5 3°; C6-C7-N8-H16 160°", "energy_above_the_lowest_kj_per_mol": 23.80}

18
CC(=O)c1ccc(N)cn1 conformer 1, 0.00 kJ/mol
C -2.0498 -1.5803 -1.8110
C -1.9117 -0.2175 -1.1930
O -2.7573 0.6453 -1.3296
C -0.6815 0.0574 -0.3912
C -0.4993 1.3081 0.1949
C 0.6460 1.5459 0.9314
C 1.5852 0.5226 1.0682
N 2.7813 0.7152 1.7406
C 1.3078 -0.6992 0.4423
N 0.2112 -0.9322 -0.2670
H -2.0208 -2.3467 -1.0381
H -2.9854 -1.6236 -2.3588
H -1.2078 -1.7766 -2.4726
H -1.2584 2.0642 0.0609
H 0.8190 2.5086 1.3949
H 2.7773 1.4474 2.4293
H 3.2284 -0.1218 2.0733
H 2.0157 -1.5167 0.5255

18
CC(=O)c1ccc(N)cn1 conformer 2, 23.80 kJ/mol
C 0.3138 -2.4878 -1.8726
C 1.1547 -1.2891 -1.4972
O 2.2627 -1.1360 -1.9588
C 0.5668 -0.2967 -0.5372
C -0.6791 -0.4938 0.0530
C -1.1752 0.4467 0.9439
C -0.4093 1.5724 1.2244
N -0.8605 2.5835 2.0566
C 0.8311 1.6840 0.5739
N 1.3084 0.7889 -0.2715
H -0.6207 -2.1710 -2.3360
H 0.0642 -3.0789 -0.9915
H 0.8777 -3.0982 -2.5701
H -1.2630 -1.3732 -0.1732
H -2.1416 0.3103 1.4112
H -0.1437 3.1761 2.4389
H -1.5396 2.3095 2.7450
H 1.4532 2.5531 0.7612